Computed geometry (isolated molecules, Å, at the energy minimum)

COC(=O)OCCCl, C4H7ClO3

15
C4H7ClO3
H 1.874 -1.552 -1.217
O 0.080 -0.942 -0.541
H -3.812 0.387 0.118
C -0.654 0.143 -0.274
H 1.658 0.216 -1.232
C 2.124 -0.609 0.699
H 1.786 0.274 1.231
Cl 3.888 -0.479 0.498
C 1.487 -0.698 -0.670
O -0.235 1.261 -0.129
C -2.829 0.842 0.086
O -1.925 -0.233 -0.196
H -2.586 1.299 1.041
H 1.922 -1.502 1.282
H -2.778 1.593 -0.697

Rotational constants (GHz): 6.393, 0.641, 0.613

COC(=O)OCCF, C4H7FO3

15
C4H7FO3
H -0.808 -1.367 -1.387
C -0.945 1.835 2.060
O -0.822 -0.510 0.867
C 1.298 -1.597 -1.159
F 2.458 -0.992 -1.613
H 1.251 -2.599 -1.584
H 0.165 -0.594 -2.667
H 1.348 -1.660 -0.075
C 0.099 -0.807 -1.604
O -0.445 1.710 0.724
H -0.327 1.266 2.749
O 0.039 0.478 -0.976
H -1.969 1.478 2.115
H -0.895 2.893 2.286
C -0.446 0.464 0.266

Rotational constants (GHz): 4.961, 1.027, 0.991

COC(=O)OCCN, C4H9NO3

17
C4H9NO3
O -0.155 0.227 -0.114
C 0.101 -0.872 -0.820
C -0.599 -0.023 1.233
H -1.518 -0.607 1.201
H 0.169 -0.586 1.759
C 0.822 -1.597 -2.895
H -1.584 1.860 1.299
O 0.518 -0.500 -2.029
H 1.626 -2.197 -2.477
H 1.127 -1.148 -3.832
H 0.811 2.218 1.035
H -1.201 1.159 2.872
N 0.454 2.035 1.963
O -0.026 -2.005 -0.436
H -0.056 -2.222 -3.036
C -0.815 1.325 1.866
H 0.325 2.932 2.411

Rotational constants (GHz): 5.656, 0.972, 0.874